Electron affinities of radicals (calculated, isolated molecules, 298.15 K, ±0.03 eV)

{"radical": "C#CC[N]S(=O)(=O)c1cccc(C=C)c1", "anion": "C#CC[N-]S(=O)(=O)c1cccc(C=C)c1", "electron_affinity_ev": 3.365}
{"radical": "[C]#CCNS(=O)(=O)c1cccc(C=C)c1", "anion": "[C-]#CCNS(=O)(=O)c1cccc(C=C)c1", "electron_affinity_ev": 3.647}